Bond lengths and angles (computed, isolated molecules, atoms numbered as in the SMILES, hydrogens last)

**C[S@@](=O)CC[C@H](S)Cl**

bond    length (Å)
C1-S2   1.793
S2=O3   1.486
S2-C4   1.806
C4-C5   1.525
C5-C6   1.523
C6-S7   1.794
C6-Cl8  1.801

angle      value (degrees)
C1-S2-O3   106.7
C1-S2-C4   96.2
O3-S2-C4   107.1
S2-C4-C5   110.3
C4-C5-C6   113.7
C5-C6-S7   112.8
C5-C6-Cl8  109.3
S7-C6-Cl8  111.8

**CS[C@@H](Cl)CCC(C)C**

bond    length (Å)
C1-S2   1.798
S2-C3   1.790
C3-Cl4  1.806
C3-C5   1.519
C5-C6   1.526
C6-C7   1.528
C7-C8   1.524
C7-C9   1.524

angle      value (degrees)
C1-S2-C3   99.7
S2-C3-Cl4  112.0
S2-C3-C5   109.3
Cl4-C3-C5  110.3
C3-C5-C6   114.4
C5-C6-C7   115.5
C6-C7-C8   112.2
C6-C7-C9   109.6
C8-C7-C9   110.4

**CS[C@@H](Cl)CC[C@H]1CO1**

bond    length (Å)
C1-S2   1.798
S2-C3   1.789
C3-Cl4  1.808
C3-C5   1.521
C5-C6   1.528
C6-C7   1.500
C7-C8   1.460
C8-O9   1.431
O9-C7   1.435

angle      value (degrees)
C1-S2-C3   98.9
S2-C3-Cl4  111.7
S2-C3-C5   110.6
Cl4-C3-C5  108.9
C3-C5-C6   113.0
C5-C6-C7   112.6
C6-C7-C8   121.8
C6-C7-O9   116.6
C8-C7-O9   59.2
C7-C8-O9   59.5
C8-O9-C7   61.3